## Calculated isomers (isolated molecules, 298.15 K)

### C8H13NS (±0.8 kJ/mol)

isomer: relative enthalpy (kJ/mol)
C#CC/C=C/N(C)CSC: 0.0
C#CC/C=C\N(C)CSC: 17.6

### C10H12O3 (±1 kJ/mol)

C=C/C=C(/C(=O)OC)C(=O)C(=C)C: 0.0
C=C/C=C(\C(=O)OC)C(=O)C(=C)C: 3.7

### C9H11NO4S (±3 kJ/mol)

CC(=O)NCOS(=O)(=O)c1ccccc1: 0.0
CS(=O)(=O)c1cccc(C(=O)NCO)c1: 9.7
CS(=O)(=O)c1cccc(C(=O)OCN)c1: 15.9
CNS(=O)(=O)c1cccc(OC(C)=O)c1: 30.3
CS(=O)(=O)COc1cccc(C(N)=O)c1: 36.9
CC(=O)CNS(=O)(=O)c1cccc(O)c1: 51.0
C[S@@](=O)N[C@@H](Oc1ccccc1)C(=O)O: 79.5
O=Cc1cccc(S(=O)(=O)NCCO)c1: 87.7
COc1cccc(S(=O)(=O)NCC=O)c1: 130.3
CS(=O)(=O)/C(COc1ccccc1)=N/O: 277.9
CS(=O)(=O)c1cccc(CC[N+](=O)[O-])c1: 292.8
O=[N+]([O-])c1ccc(COCOCS)cc1: 356.9

### C6H12BFO2S (±0.9 kJ/mol)

CS[C@@H]1[C@@H](F)CC[C@H]1B(O)O: 0.0
CS[C@@H]1[C@@H](B(O)O)CC[C@@H]1F: 0.6
CS[C@H]1[C@@H](B(O)O)CC[C@@H]1F: 5.4
CS[C@@H]1[C@H](F)CC[C@@H]1B(O)O: 8.4